**Proton affinities, computed (isolated molecules, 298.15 K, machine-learned potential, ±2 kJ/mol)**

**C=CC(O)C1CO1**

ion formed: atom | proton affinity (kJ/mol)
- C=CC(O)C1C[OH+]1: O | 828.3
- C=CC([OH2+])C1CO1: O | 813.3

**O=C(OCC1CC1)C(O)C(F)(F)F**

- OC(C(=[OH+])OCC1CC1)C(F)(F)F: O | 817.5
- O=C([OH+]CC1CC1)C(O)C(F)(F)F: O | 748.2

**COCS(=O)(=O)NCC(=O)OC**

- COCS(=O)(=[OH+])NCC(=O)OC: O | 849.2
- COCS(=O)(=O)NCC(=[OH+])OC: O | 845.8

**NC(=O)C1COC(=O)C1CCO**

- NC(=O)C1COC(=[OH+])C1CCO: O | 895.3
- NC(=[OH+])C1COC(=O)C1CCO: O | 889.0
- NC(=O)C1COC(=O)C1CC[OH2+]: O | 886.0

**COC(=O)c1cc(=O)c2ccccc2o1**

- COC(=[OH+])c1cc(=O)c2ccccc2o1: O | 823.7

**C=CSC(C=C)C1CO1**

- C=C[SH+]C(C=C)C1CO1: S | 845.6
- C=CSC(C=C)C1C[OH+]1: O | 831.8

**CC(=O)OC#CCc1ccc(Cl)cc1**

- CC(=[OH+])OC#CCc1ccc(Cl)cc1: O | 799.3

**C=C(C)CC(=C)O**

- C=C(C)CC(=C)[OH2+]: O | 779.2